Bond lengths and angles (computed, isolated molecules, atoms numbered as in the SMILES, hydrogens last)

C[Si](C)(CF)C1(C(=O)N[C@]23CC[C@@H]2CCS3)CCCCC1:

bond	length (Å)
C1-Si2	1.869
Si2-C3	1.856
Si2-C4	1.901
C4-F5	1.415
Si2-C6	1.907
C6-C7	1.526
C7=O8	1.221
C7-N9	1.369
N9-C10	1.452
C10-C11	1.552
C11-C12	1.566
C12-C13	1.548
C13-C14	1.510
C14-C15	1.559
C15-S16	1.869
C6-C17	1.543
C17-C18	1.527
C18-C19	1.524
C19-C20	1.524
C20-C21	1.527
C21-C6	1.543
C13-C10	1.520
S16-C10	1.814
C1-H22	1.091
C1-H23	1.090
C1-H24	1.092
C3-H25	1.091
C3-H26	1.091
C3-H27	1.091
C4-H28	1.092
C4-H29	1.092
N9-H30	1.009
C11-H31	1.084
C11-H32	1.087
C12-H33	1.086
C12-H34	1.087
C13-H35	1.093
C14-H36	1.090
C14-H37	1.089
C15-H38	1.087
C15-H39	1.086
C17-H40	1.090
C17-H41	1.094
C18-H42	1.091
C18-H43	1.091
C19-H44	1.095
C19-H45	1.091
C20-H46	1.094
C20-H47	1.092
C21-H48	1.096
C21-H49	1.091

angle	value (degrees)
C1-Si2-C3	111.5
C1-Si2-C4	103.6
C1-Si2-C6	110.6
C3-Si2-C4	110.5
C3-Si2-C6	111.1
C4-Si2-C6	109.3
Si2-C4-F5	112.9
Si2-C6-C7	107.5
Si2-C6-C17	108.3
Si2-C6-C21	110.4
C7-C6-C17	108.5
C7-C6-C21	113.0
C17-C6-C21	108.9
C6-C7-O8	122.3

C[Si](C)(CF)[C@]12CCCCC[C@H]1[C@@]2(B(O)O)C(=O)Nc1nnon1:

bond	length (Å)
C1-Si2	1.864
Si2-C3	1.866
Si2-C4	1.902
C4-F5	1.408
Si2-C6	1.884
C6-C7	1.530
C7-C8	1.533
C8-C9	1.526
C9-C10	1.526
C10-C11	1.529
C11-C12	1.514
C12-C13	1.509
C13-B14	1.575
B14-O15	1.360
B14-O16	1.365
C13-C17	1.505
C17=O18	1.208
C17-N19	1.390
N19-C20	1.368
C20:N21	1.383
N21:N22	1.256
N22:O23	1.371
O23:N24	1.374
C12-C6	1.511
N24:C20	1.302
C13-C6	1.564
C1-H25	1.091
C1-H26	1.091
C1-H27	1.090
C3-H28	1.090
C3-H29	1.090
C3-H30	1.091
C4-H31	1.092
C4-H32	1.089
C7-H33	1.094
C7-H34	1.093
C8-H35	1.090
C8-H36	1.092
C9-H37	1.092
C9-H38	1.094
C10-H39	1.095
C10-H40	1.091
C11-H41	1.086
C11-H42	1.092
C12-H43	1.089
O15-H44	0.958
O16-H45	0.961
N19-H46	1.009

angle	value (degrees)
C1-Si2-C3	109.2
C1-Si2-C4	108.7
C1-Si2-C6	109.3
C3-Si2-C4	104.4
C3-Si2-C6	113.7
C4-Si2-C6	111.2
Si2-C4-F5	106.1
Si2-C6-C7	113.8
Si2-C6-C12	122.5
Si2-C6-C13	118.5
C7-C6-C12	116.1
C7-C6-C13	116.5
C12-C6-C13	58.8
C6-C7-C8	113.7

C[Si](C)(CF)[C@H]1CC[C@@H]2CCCCC[C@H]21:

bond	length (Å)
C1-Si2	1.868
Si2-C3	1.867
Si2-C4	1.898
C4-F5	1.408
Si2-C6	1.880
C6-C7	1.541
C7-C8	1.524
C8-C9	1.526
C9-C10	1.521
C10-C11	1.533
C11-C12	1.532
C12-C13	1.531
C13-C14	1.529
C14-C15	1.528
C15-C6	1.560
C15-C9	1.550
C1-H16	1.090
C1-H17	1.091
C1-H18	1.091
C3-H19	1.090
C3-H20	1.091
C3-H21	1.091
C4-H22	1.090
C4-H23	1.093
C6-H24	1.099
C7-H25	1.090
C7-H26	1.094
C8-H27	1.091
C8-H28	1.094
C9-H29	1.095
C10-H30	1.093
C10-H31	1.094
C11-H32	1.093
C11-H33	1.091
C12-H34	1.092
C12-H35	1.093
C13-H36	1.092
C13-H37	1.095
C14-H38	1.096
C14-H39	1.092
C15-H40	1.094

angle	value (degrees)
C1-Si2-C3	109.1
C1-Si2-C4	109.1
C1-Si2-C6	112.1
C3-Si2-C4	106.5
C3-Si2-C6	107.9
C4-Si2-C6	111.9
Si2-C4-F5	108.4
Si2-C6-C7	114.2
Si2-C6-C15	121.6
C7-C6-C15	104.8
C6-C7-C8	102.7
C7-C8-C9	102.9
C8-C9-C10	114.7
C8-C9-C15	105.7

C[Si](C)(CF)[C@H]1O[C@H](C=O)CC[C@H]2CC[C@@H](C(F)(F)F)[C@@H]21:

bond	length (Å)
C1-Si2	1.867
Si2-C3	1.862
Si2-C4	1.896
C4-F5	1.411
Si2-C6	1.906
C6-O7	1.447
O7-C8	1.417
C8-C9	1.518
C9=O10	1.205
C8-C11	1.523
C11-C12	1.524
C12-C13	1.522
C13-C14	1.526
C14-C15	1.525
C15-C16	1.540
C16-C17	1.508
C17-F18	1.338
C17-F19	1.341
C17-F20	1.347
C16-C21	1.550
C21-C6	1.528
C21-C13	1.547
C1-H22	1.090
C1-H23	1.091
C1-H24	1.091
C3-H25	1.091
C3-H26	1.089
C3-H27	1.091
C4-H28	1.088
C4-H29	1.092
C6-H30	1.097
C8-H31	1.098
C9-H32	1.105
C11-H33	1.092
C11-H34	1.090
C12-H35	1.095
C12-H36	1.092
C13-H37	1.095
C14-H38	1.091
C14-H39	1.089
C15-H40	1.090
C15-H41	1.089
C16-H42	1.090
C21-H43	1.094

angle	value (degrees)
C1-Si2-C3	111.4
C1-Si2-C4	109.0
C1-Si2-C6	112.5
C3-Si2-C4	106.9
C3-Si2-C6	106.9
C4-Si2-C6	110.0
Si2-C4-F5	108.8
Si2-C6-O7	107.2
Si2-C6-C21	120.5
O7-C6-C21	111.7
C6-O7-C8	117.3
O7-C8-C9	106.5
O7-C8-C11	111.5
C9-C8-C11	111.2

C[Si](C)(CF)[C@H]1O[C@H](C=O)CC[C@@H]2CC[C@H](C(F)(F)F)[C@H]21:

bond	length (Å)
C1-Si2	1.865
Si2-C3	1.863
Si2-C4	1.893
C4-F5	1.411
Si2-C6	1.906
C6-O7	1.448
O7-C8	1.411
C8-C9	1.513
C9=O10	1.205
C8-C11	1.531
C11-C12	1.524
C12-C13	1.525
C13-C14	1.545
C14-C15	1.528
C15-C16	1.529
C16-C17	1.506
C17-F18	1.342
C17-F19	1.341
C17-F20	1.340
C16-C21	1.536
C21-C6	1.529
C21-C13	1.547
C1-H22	1.089
C1-H23	1.090
C1-H24	1.092
C3-H25	1.089
C3-H26	1.091
C3-H27	1.091
C4-H28	1.092
C4-H29	1.092
C6-H30	1.094
C8-H31	1.099
C9-H32	1.108
C11-H33	1.093
C11-H34	1.091
C12-H35	1.092
C12-H36	1.095
C13-H37	1.091
C14-H38	1.089
C14-H39	1.090
C15-H40	1.091
C15-H41	1.088
C16-H42	1.091
C21-H43	1.096

angle	value (degrees)
C1-Si2-C3	109.5
C1-Si2-C4	108.1
C1-Si2-C6	113.5
C3-Si2-C4	107.1
C3-Si2-C6	107.2
C4-Si2-C6	111.3
Si2-C4-F5	110.7
Si2-C6-O7	101.2
Si2-C6-C21	120.9
O7-C6-C21	111.7
C6-O7-C8	120.2
O7-C8-C9	116.0
O7-C8-C11	113.0
C9-C8-C11	113.4

C[Si](C)(CF)[C@H]1O[C@H](C=O)CC[C@@H]2CC[C@@H](C(F)(F)F)[C@H]21:

bond	length (Å)
C1-Si2	1.866
Si2-C3	1.870
Si2-C4	1.897
C4-F5	1.409
Si2-C6	1.936
C6-O7	1.446
O7-C8	1.420
C8-C9	1.520
C9=O10	1.205
C8-C11	1.526
C11-C12	1.534
C12-C13	1.525
C13-C14	1.532
C14-C15	1.526
C15-C16	1.529
C16-C17	1.501
C17-F18	1.338
C17-F19	1.346
C17-F20	1.341
C16-C21	1.554
C21-C6	1.536
C21-C13	1.547
C1-H22	1.089
C1-H23	1.091
C1-H24	1.092
C3-H25	1.092
C3-H26	1.090
C3-H27	1.089
C4-H28	1.094
C4-H29	1.088
C6-H30	1.093
C8-H31	1.096
C9-H32	1.103
C11-H33	1.090
C11-H34	1.091
C12-H35	1.093
C12-H36	1.092
C13-H37	1.093
C14-H38	1.089
C14-H39	1.094
C15-H40	1.088
C15-H41	1.089
C16-H42	1.093
C21-H43	1.093

angle	value (degrees)
C1-Si2-C3	108.2
C1-Si2-C4	106.7
C1-Si2-C6	105.6
C3-Si2-C4	104.3
C3-Si2-C6	113.2
C4-Si2-C6	118.5
Si2-C4-F5	111.5
Si2-C6-O7	107.3
Si2-C6-C21	126.0
O7-C6-C21	109.1
C6-O7-C8	118.2
O7-C8-C9	104.2
O7-C8-C11	114.8
C9-C8-C11	111.3